# Computed geometry (isolated molecules, Å, at the energy minimum)

20
C7H10O2S
H -3.3997 -0.4439 -1.7365
S 0.6076 0.0071 -1.3604
H -1.0540 -1.9648 -2.9988
H -1.4724 0.9632 -2.1080
C -0.8344 0.1541 -2.4599
O 1.1508 1.0247 3.8067
C -1.5923 -1.1240 -2.5779
H -3.3668 -2.2161 -2.2610
H -0.4042 0.4473 -3.4174
H 2.5061 -0.3349 1.4292
O 3.1258 1.6718 2.9744
C -2.8517 -1.2714 -2.1683
H -0.1854 -0.4023 2.2402
C 1.7333 0.4326 1.5353
H 3.1804 2.0321 3.8682
H -1.1924 -0.7547 0.0694
C 0.3638 -0.1327 1.3490
C 1.9275 1.0573 2.8898
H 1.9602 1.1802 0.7719
C -0.2021 -0.3255 0.1540
SMILES: C=CCS/C=C\CC(=O)O